# Calculated conformers of N[C@]1(B(O)O)CCC[C@H](CO)C1 (isolated molecules, atoms numbered as in the SMILES, hydrogens last, ±0.1 kcal/mol)

conformer: shape | energy above the lowest (kcal/mol)
- 1: H13-N1-C2-B3 164°; N1-C2-B3-O4 161°; C2-B3-O4-H15 179°; C2-B3-O5-H16 3°; C8-C9-C10-O11 -63°; N1 on C2 equatorial; B3 on C2 axial; C10 on C9 equatorial; hydrogen bond O5-H···N1 2.08 Å | 0.00
- 2: H13-N1-C2-B3 58°; N1-C2-B3-O4 -79°; C2-B3-O4-H15 174°; C2-B3-O5-H16 8°; C8-C9-C10-O11 64°; N1 on C2 equatorial; B3 on C2 axial; C10 on C9 equatorial | 3.46
- 3: H13-N1-C2-B3 174°; N1-C2-B3-O4 -97°; C2-B3-O4-H15 175°; C2-B3-O5-H16 5°; C8-C9-C10-O11 59°; N1 on C2 equatorial; B3 on C2 axial; C10 on C9 equatorial | 4.71
- 4: H13-N1-C2-B3 -179°; N1-C2-B3-O4 -95°; C2-B3-O4-H15 -5°; C2-B3-O5-H16 0°; C8-C9-C10-O11 176°; N1 on C2 equatorial; B3 on C2 axial; C10 on C9 equatorial | 5.38
- 5: H13-N1-C2-B3 -68°; N1-C2-B3-O4 -104°; C2-B3-O4-H15 174°; C2-B3-O5-H16 -174°; C8-C9-C10-O11 60°; N1 on C2 equatorial; B3 on C2 axial; C10 on C9 equatorial | 6.00